# Calculated conformers of O=C[C@H]1C[C@H]1/C=C\CF (gas phase, atoms numbered as in the SMILES, hydrogens last, ±0.004 eV)

{"conformer": "1", "shape": "O1-C2-C3-C4 -17°; C4-C5-C6-C7 -150°; C6-C7-C8-F9 -2°", "relative_energy_ev": 0.000}
{"conformer": "2", "shape": "O1-C2-C3-C4 148°; C4-C5-C6-C7 -42°; C6-C7-C8-F9 99°", "relative_energy_ev": 0.036}
{"conformer": "3", "shape": "O1-C2-C3-C4 157°; C4-C5-C6-C7 141°; C6-C7-C8-F9 128°", "relative_energy_ev": 0.051}
{"conformer": "4", "shape": "O1-C2-C3-C4 151°; C4-C5-C6-C7 141°; C6-C7-C8-F9 -139°", "relative_energy_ev": 0.063}
{"conformer": "5", "shape": "O1-C2-C3-C4 -25°; C4-C5-C6-C7 -78°; C6-C7-C8-F9 -127°", "relative_energy_ev": 0.078}